Conformers (computed, gas phase, atoms numbered as in the SMILES, hydrogens last, ±0.1 kcal/mol)

C=CC[C@H](O)/C=C/SC

conformer: shape, energy above the lowest (kcal/mol)
1: C1-C2-C3-C4 -105°; C2-C3-C4-O5 61°; C3-C4-O5-H16 -44°; C3-C4-C6-C7 122°; C6-C7-S8-C9 -149°, 0.00
2: C1-C2-C3-C4 108°; C2-C3-C4-O5 -60°; C3-C4-O5-H16 42°; C3-C4-C6-C7 -111°; C6-C7-S8-C9 147°, 0.34
3: C1-C2-C3-C4 116°; C2-C3-C4-O5 -176°; C3-C4-O5-H16 -172°; C3-C4-C6-C7 -125°; C6-C7-S8-C9 -154°, 0.69
4: C1-C2-C3-C4 -120°; C2-C3-C4-O5 -61°; C3-C4-O5-H16 -175°; C3-C4-C6-C7 -122°; C6-C7-S8-C9 -176°, 0.83
5: C1-C2-C3-C4 -120°; C2-C3-C4-O5 -173°; C3-C4-O5-H16 -172°; C3-C4-C6-C7 -128°; C6-C7-S8-C9 -151°, 0.93

C=CC[C@H](O)/C=C/[SiH3]

1: C1-C2-C3-C4 -105°; C2-C3-C4-O5 62°; C3-C4-O5-H15 -47°; C3-C4-C6-C7 125°, 0.00
2: C1-C2-C3-C4 106°; C2-C3-C4-O5 -60°; C3-C4-O5-H15 42°; C3-C4-C6-C7 -107°, 0.51
3: C1-C2-C3-C4 -120°; C2-C3-C4-O5 -61°; C3-C4-O5-H15 -180°; C3-C4-C6-C7 -119°, 0.97
4: C1-C2-C3-C4 -119°; C2-C3-C4-O5 -174°; C3-C4-O5-H15 -175°; C3-C4-C6-C7 -124°, 1.19
5: C1-C2-C3-C4 -14°; C2-C3-C4-O5 -64°; C3-C4-O5-H15 46°; C3-C4-C6-C7 119°, 1.28

C=CC[C@H](O)/C=C\[SiH3]

1: C1-C2-C3-C4 -107°; C2-C3-C4-O5 59°; C3-C4-O5-H15 -36°; C3-C4-C6-C7 127°, 0.00
2: C1-C2-C3-C4 -121°; C2-C3-C4-O5 -64°; C3-C4-O5-H15 168°; C3-C4-C6-C7 101°, 1.09
3: C1-C2-C3-C4 -117°; C2-C3-C4-O5 -175°; C3-C4-O5-H15 171°; C3-C4-C6-C7 99°, 1.53
4: C1-C2-C3-C4 115°; C2-C3-C4-O5 -176°; C3-C4-O5-H15 -177°; C3-C4-C6-C7 -118°, 1.87
5: C1-C2-C3-C4 -120°; C2-C3-C4-O5 -61°; C3-C4-O5-H15 -179°; C3-C4-C6-C7 -116°, 1.90

C=CC[C@H](O)/C=C/c1ccc(C#N)cc1

1: C1-C2-C3-C4 -105°; C2-C3-C4-O5 61°; C3-C4-O5-H22 -44°; C3-C4-C6-C7 127°; C6-C7-C8-C9 -169°, 0.00
2: C1-C2-C3-C4 -120°; C2-C3-C4-O5 -62°; C3-C4-O5-H22 -179°; C3-C4-C6-C7 -122°; C6-C7-C8-C9 -172°, 0.77
3: C1-C2-C3-C4 -119°; C2-C3-C4-O5 -173°; C3-C4-O5-H22 -175°; C3-C4-C6-C7 -124°; C6-C7-C8-C9 6°, 0.92
4: C1-C2-C3-C4 -123°; C2-C3-C4-O5 -176°; C3-C4-O5-H22 -175°; C3-C4-C6-C7 -124°; C6-C7-C8-C9 -15°, 0.93
5: C1-C2-C3-C4 -105°; C2-C3-C4-O5 -58°; C3-C4-O5-H22 67°; C3-C4-C6-C7 124°; C6-C7-C8-C9 -163°, 1.44